Heart of single atoms of Mg, Mg20, computed

Start (Å):
Mg (0.03, 1.86, 0.05); Mg (0.88, 3.60, 0.08); Mg (2.47, 4.59, 0.08); Mg (4.26, 4.40, 0.02); Mg (5.65, 3.19, 0.07); Mg (6.19, 1.45, 0.01); Mg (5.62, -0.30, -0.03); Mg (4.34, -1.78, -0.04); Mg (3.02, -2.97, -0.03); Mg (1.56, -4.41, 0.01); Mg (0.41, -5.80, 0.13); Mg (-1.60, -4.44, -0.05); Mg (-3.03, -3.11, 0.10); Mg (-4.51, -1.81, 0.07); Mg (-5.58, -0.35, -0.06); Mg (-6.23, 1.38, -0.04); Mg (-5.69, 3.33, -0.03); Mg (-4.33, 4.34, -0.01); Mg (-2.52, 4.59, 0.04); Mg (-0.89, 3.58, 0.05)

Relaxed: Mg20
Energy released: 78.7 eV, ±2%

Relaxed positions (Å):
Mg 1.50 -1.31 -1.57
Mg 3.02 1.35 -1.49
Mg 0.93 3.68 -1.17
Mg 3.89 4.17 -1.35
Mg 2.58 4.64 1.24
Mg 4.55 2.38 0.94
Mg 2.93 -0.12 1.23
Mg 2.42 2.27 3.04
Mg -0.01 0.37 2.86
Mg -2.40 -0.16 1.04
Mg -0.07 -2.03 1.06
Mg -1.30 -0.29 -2.32
Mg -0.86 -3.20 -1.61
Mg -2.77 -3.37 0.78
Mg -5.10 -1.66 0.43
Mg -3.66 -2.46 -2.07
Mg -4.09 0.44 -1.50
Mg -1.93 2.36 -0.80
Mg -0.07 3.34 1.68
Mg 0.49 0.95 0.00

Heated to 2200 K, 1.5 ps at each temperature: Mg5, 2 Mg2 and 11 Mg

* * *

Stick-man of single atoms of C and H, C9H10

Start (Å):
H (1.20, -0.06, 0.01); C (0.62, 1.03, 0.01); H (-0.49, 1.05, -0.02); C (-1.33, 0.02, 0.11); H (-0.65, -1.03, 0.01); C (0.62, -1.02, 0.01); H (0.01, -2.39, -0.08); C (-0.00, -3.61, 0.05); H (0.05, -4.78, 0.08); C (-2.82, -0.56, -0.11); H (-1.85, -1.25, 0.06); C (1.59, -1.75, 0.01); H (2.67, -1.13, 0.01); C (-1.92, -7.82, 0.00); H (-1.46, -6.97, 0.12); C (-0.92, -6.07, -0.01); H (0.91, -6.07, 0.00); C (1.35, -6.98, -0.03); H (1.96, -7.78, -0.02)

Relaxed: C6H7 and C3H3
Energy released: 3648 kJ/mol, ±2%

Heated to 2200 K, 1.5 ps at each temperature: C9H10

* * *

Wheel of single atoms of N, N26

Start (Å):
N 4.10 1.47 -0.02
N 3.36 2.75 -0.03
N 2.18 3.89 0.09
N 0.71 4.33 0.05
N -0.74 4.26 0.03
N -2.26 3.87 -0.06
N -3.33 2.75 -0.02
N -4.17 1.50 -0.03
N -4.47 0.00 -0.15
N -3.99 -1.61 -0.05
N -3.34 -2.74 -0.12
N -2.23 -3.89 0.10
N -0.77 -4.30 -0.05
N 0.67 -4.21 -0.04
N 2.29 -3.83 -0.00
N 3.41 -2.66 0.07
N 4.04 -1.53 0.01
N -3.00 0.05 0.02
N -1.46 -0.06 -0.03
N 0.06 -0.07 -0.07
N 1.52 -0.02 -0.03
N 2.92 -0.02 0.10
N 0.02 -3.01 -0.04
N 0.05 -1.48 -0.10
N 0.00 1.45 0.01
N 0.02 2.90 -0.05

Relaxed: 3 N6 and 4 N2 (nitrogen)
Energy released: 65.1 eV, ±2%

Heated to 2200 K, 1.5 ps at each temperature: 13 N2